**Calculated geometry (gas phase, Å, at the energy minimum)**

CS(=O)(=O)NC(=O)NOC(F)(F)F, C3H5F3N2O4S

18
CS(=O)(=O)NC(=O)NOC(F)(F)F C3H5F3N2O4S
C -2.0515 -0.9173 -0.9005
S -1.2417 0.4135 -1.7151
O -1.5664 0.3852 -3.0977
O -1.4332 1.5871 -0.9238
N 0.3609 0.0258 -1.6436
C 1.2540 0.0920 -0.5681
O 2.3736 -0.3234 -0.6544
N 0.6699 0.6063 0.5894
O 1.6297 0.9447 1.5494
C 1.4942 0.1168 2.6305
F 1.6439 -1.1578 2.3099
F 0.3047 0.2499 3.2080
F 2.4302 0.4723 3.4814
H -1.6694 -0.9855 0.1149
H -1.8695 -1.8306 -1.4580
H -3.1111 -0.6738 -0.8937
H 0.7452 -0.3912 -2.4782
H 0.0365 1.3859 0.4496

Rotational constants (GHz): 1.575, 0.369, 0.341

CS(=O)(=O)NC(=O)Nc1ccc(N)cc1, C8H11N3O3S

26
CS(=O)(=O)NC(=O)Nc1ccc(N)cc1 C8H11N3O3S
C 3.7384 -0.1914 -1.1308
S 3.1787 -1.7916 -0.6513
O 2.8436 -1.7246 0.7377
O 4.0899 -2.7638 -1.1469
N 1.7836 -2.0243 -1.4841
C 0.5630 -1.3005 -1.3738
O -0.1572 -1.2272 -2.3454
N 0.3442 -0.7769 -0.1491
C -0.7620 0.0020 0.2573
C -1.7725 0.4270 -0.6016
C -2.8124 1.2046 -0.1066
C -2.8742 1.5711 1.2364
N -3.8936 2.4057 1.7077
C -1.8554 1.1402 2.0870
C -0.8145 0.3652 1.6023
H 4.6444 0.0059 -0.5634
H 2.9694 0.5356 -0.8822
H 3.9469 -0.1982 -2.1964
H 1.9152 -2.4089 -2.4083
H 1.0033 -1.0388 0.5705
H -1.7495 0.1469 -1.6409
H -3.5905 1.5320 -0.7838
H -4.0892 2.2973 2.6891
H -4.7414 2.3579 1.1670
H -1.8752 1.4160 3.1330
H -0.0329 0.0386 2.2768

Rotational constants (GHz): 1.539, 0.238, 0.218

C[S@](=O)NC(=O)NC(C)(C)C, C6H14N2O2S

25
C[S@](=O)NC(=O)NC(C)(C)C C6H14N2O2S
C 1.5701 3.6256 -1.6074
S 1.3205 2.4288 -0.2991
O 2.5821 2.3818 0.4453
N 1.1717 1.1248 -1.3496
C 0.6734 -0.1302 -0.9189
O 1.0307 -1.1384 -1.4933
N -0.2099 -0.0753 0.1001
C -0.8614 -1.2516 0.6962
C -1.7296 -1.9552 -0.3428
C 0.1876 -2.2050 1.2596
C -1.7317 -0.7165 1.8255
H 0.6911 3.6610 -2.2446
H 1.7402 4.5829 -1.1221
H 2.4572 3.3358 -2.1687
H 1.9491 0.9847 -1.9854
H -0.4700 0.8298 0.4525
H -2.2299 -2.8092 0.1137
H -2.4894 -1.2740 -0.7258
H -1.1211 -2.3071 -1.1720
H 0.7976 -1.6983 2.0070
H 0.8355 -2.5729 0.4682
H -0.3072 -3.0536 1.7318
H -2.2516 -1.5401 2.3110
H -2.4805 -0.0205 1.4443
H -1.1245 -0.2072 2.5746

Rotational constants (GHz): 1.835, 0.505, 0.470

C[S@](=O)NC(=O)NC(F)(F)F, C3H5F3N2O2S

16
C[S@](=O)NC(=O)NC(F)(F)F C3H5F3N2O2S
C 2.1380 -1.5670 -0.7454
S 1.4514 -0.1203 -1.5554
O 2.4503 0.9350 -1.3891
N 0.2298 0.0588 -0.3728
C -0.8241 0.8918 -0.6933
O -1.0354 1.3217 -1.7979
N -1.6637 1.2248 0.3747
C -1.8635 0.4458 1.5230
F -2.8255 0.9971 2.2493
F -0.7551 0.3744 2.2726
F -2.2175 -0.8184 1.2662
H 3.0111 -1.8492 -1.3274
H 2.4463 -1.2938 0.2627
H 1.4049 -2.3694 -0.7370
H 0.5273 0.0256 0.5931
H -2.4744 1.7431 0.0766

Rotational constants (GHz): 1.898, 0.525, 0.470

C[S@](=O)NC(=O)NC1CC1, C5H10N2O2S

20
C[S@](=O)NC(=O)NC1CC1 C5H10N2O2S
C -1.2438 -1.7443 -2.7748
S -0.1605 -0.3329 -2.6281
O 1.1850 -0.7877 -3.0040
N -0.0977 -0.3275 -0.9049
C -1.1031 0.3342 -0.2281
O -2.1918 0.5270 -0.7407
N -0.7922 0.7370 1.0431
C 0.3595 0.2907 1.7586
C 1.6816 0.9507 1.4598
C 0.9586 1.2447 2.7426
H -0.7431 -2.5911 -2.3120
H -1.3986 -1.9136 -3.8383
H -2.1806 -1.5009 -2.2789
H 0.8558 -0.2528 -0.5768
H -1.6014 1.0205 1.5702
H 0.3865 -0.7615 2.0151
H 1.6778 1.7243 0.7069
H 2.5695 0.3394 1.5016
H 0.4865 2.2110 2.8305
H 1.3521 0.8330 3.6582

Rotational constants (GHz): 2.252, 0.654, 0.544

C[S@](=O)NC(=O)NC=O, C3H6N2O3S

15
C[S@](=O)NC(=O)NC=O C3H6N2O3S
C 0.1051 2.3002 -1.2599
S -1.2777 1.3372 -0.6431
O -1.7496 2.0363 0.5524
N -0.2688 0.0427 -0.1817
C -0.8523 -1.1699 0.0624
O -1.9739 -1.4869 -0.2441
N -0.0124 -2.1027 0.7073
C 1.2516 -1.9282 1.1997
O 1.9032 -0.9083 1.1286
H -0.3087 3.2559 -1.5697
H 0.8169 2.4527 -0.4504
H 0.5625 1.7874 -2.1022
H 0.6306 0.2112 0.2641
H -0.4601 -2.9926 0.8543
H 1.6335 -2.8350 1.6824

Rotational constants (GHz): 2.318, 0.936, 0.751